# Isomers (calculated, gas phase, 298.15 K, machine-learned potential, ±0.18 kcal/mol)

## C5H11BO3

{"isomer": "COC/C=C(/C)B(O)O", "relative_enthalpy_kcal_per_mol": 0.0}
{"isomer": "COC/C=C(\\C)B(O)O", "relative_enthalpy_kcal_per_mol": 2.9}

## C6H10O

{"isomer": "C=C/C=C/COC", "relative_enthalpy_kcal_per_mol": 0.0}
{"isomer": "C=C/C=C\\COC", "relative_enthalpy_kcal_per_mol": 1.6}